Electron affinities of radicals, calculated (isolated molecules, 298.15 K, machine-learned potential, ±2 kJ/mol):

radical: anion, electron affinity (kJ/mol)
- C#CC(C)CCC[O]: C#CC(C)CCC[O-], 197
- C#CC[N]C(=O)OCN: C#CC[N-]C(=O)OCN, 284
- [NH]C(=O)c1ccccn1: [NH-]C(=O)c1ccccn1, 284
- [C]#CC(C)CCCO: [C-]#CC(C)CCCO, 321
- [C]#CCNC(=O)OCN: [C-]#CCNC(=O)OCN, 331